Bond dissociation enthalpies (computed, gas phase, 298.15 K, from a machine-learned potential, ±1.9 kJ/mol)

**O=Cn1cnnc1**

| bond | radicals formed | bond dissociation enthalpy (kJ/mol) |
| --- | --- | --- |
| C-H | O=Cn1[c]nnc1 + [H] (hydrogen atom) | 495.6 |
| C-H | O=[C]n1cnnc1 + [H] (hydrogen atom) | 401.6 |
| C-N | [CH]=O (formyl radical) + C1=NN=C[N]1 | 369.0 |

**O=Cn1cnnc1O**

| bond | radicals formed | bond dissociation enthalpy (kJ/mol) |
| --- | --- | --- |
| C-O | O=Cn1[c]nnc1 + [OH] (hydroxyl radical) | 504.5 |
| C-H | O=Cn1[c]nnc1O + [H] (hydrogen atom) | 497.5 |
| C-H | O=[C]n1cnnc1O + [H] (hydrogen atom) | 406.3 |
| O-H | [O]c1nncn1C=O + [H] (hydrogen atom) | 352.4 |
| C-N | [CH]=O (formyl radical) + OC1=NN=C[N]1 | 332.2 |

**O=Cn1nc(Cl)cc1Br**

| bond | radicals formed | bond dissociation enthalpy (kJ/mol) |
| --- | --- | --- |
| C-H | O=Cn1nc(Cl)[c]c1Br + [H] (hydrogen atom) | 513.2 |
| C-Cl | O=Cn1n[c]cc1Br + [Cl] (chlorine atom) | 413.4 |
| C-H | O=[C]n1nc(Cl)cc1Br + [H] (hydrogen atom) | 407.9 |
| C-N | [CH]=O (formyl radical) + ClC1=N[N]C(Br)=C1 | 368.4 |
| C-Br | O=Cn1[c]cc(Cl)n1 + [Br] (bromine atom) | 351.5 |

**O=Cn1ncnc1Br**

| bond | radicals formed | bond dissociation enthalpy (kJ/mol) |
| --- | --- | --- |
| C-H | O=Cn1n[c]nc1Br + [H] (hydrogen atom) | 498.9 |
| C-H | O=[C]n1ncnc1Br + [H] (hydrogen atom) | 407.5 |
| C-N | [CH]=O (formyl radical) + BrC1=NC=N[N]1 | 375.0 |
| C-Br | O=Cn1[c]ncn1 + [Br] (bromine atom) | 346.8 |

**O=Cn1ncnn1**

| bond | radicals formed | bond dissociation enthalpy (kJ/mol) |
| --- | --- | --- |
| C-H | O=Cn1n[c]nn1 + [H] (hydrogen atom) | 510.2 |
| C-H | O=[C]n1ncnn1 + [H] (hydrogen atom) | 412.3 |
| C-N | [CH]=O (formyl radical) + C1=N[N]N=N1 | 401.5 |

**O=Cn1nnc(C(F)F)c1Br**

| bond | radicals formed | bond dissociation enthalpy (kJ/mol) |
| --- | --- | --- |
| C-C | O=Cn1nn[c]c1Br + F[CH]F | 469.3 |
| C-F | O=Cn1nnc([CH]F)c1Br + [F] (fluorine atom) | 455.1 |
| C-H | O=[C]n1nnc(C(F)F)c1Br + [H] (hydrogen atom) | 410.4 |
| C-H | O=Cn1nnc([C](F)F)c1Br + [H] (hydrogen atom) | 409.2 |
| C-N | [CH]=O (formyl radical) + FC(F)C1=C(Br)[N]N=N1 | 365.7 |
| C-Br | O=Cn1[c]c(C(F)F)nn1 + [Br] (bromine atom) | 357.8 |

**O=Cn1nnc(C(F)F)n1**

| bond | radicals formed | bond dissociation enthalpy (kJ/mol) |
| --- | --- | --- |
| C-C | O=Cn1n[c]nn1 + F[CH]F | 464.5 |
| C-F | O=Cn1nnc([CH]F)n1 + [F] (fluorine atom) | 453.6 |
| C-H | O=Cn1nnc([C](F)F)n1 + [H] (hydrogen atom) | 430.5 |
| C-H | O=[C]n1nnc(C(F)F)n1 + [H] (hydrogen atom) | 414.1 |
| C-N | [CH]=O (formyl radical) + FC(F)C1=N[N]N=N1 | 408.0 |

**O=Cn1nncc1F**

| bond | radicals formed | bond dissociation enthalpy (kJ/mol) |
| --- | --- | --- |
| C-F | O=Cn1[c]cnn1 + [F] (fluorine atom) | 527.0 |
| C-H | O=Cn1nn[c]c1F + [H] (hydrogen atom) | 508.5 |
| C-H | O=[C]n1nncc1F + [H] (hydrogen atom) | 410.7 |
| C-N | [CH]=O (formyl radical) + FC1=CN=N[N]1 | 353.5 |